Computed isomers (gas phase, 298.15 K, ±0.3 kcal/mol)

**C9H14O3S**

isomer: ΔH relative to the lowest isomer listed (kcal/mol)
- C=C[C@@H](C[C@@H](C=C)C(=O)O)[S@](C)=O: 2.1
- C=C[C@@H](C[C@@H](C=C)C(=O)O)[S@@](C)=O: 2.0
- C=C[C@H](C[C@@H](C=C)[S@@](C)=O)C(=O)O: 1.5
- C=C[C@H](C[C@@H](C=C)[S@](C)=O)C(=O)O: 0.0

**C9H9FS**

- Fc1ccc(C/C=C/S)cc1: 0.3
- Fc1ccc(C/C=C\S)cc1: 0.0

**C14H16N4O**

- N#C[C@H]1[C@H](C(N)=O)CCC[C@H]1/C=N\c1cccnc1: 2.8
- N#C[C@H]1[C@H](/C=N\c2cccnc2)CCC[C@@H]1C(N)=O: 1.8
- N#C[C@H]1[C@@H](/C=N/c2cccnc2)CCC[C@H]1C(N)=O: 0.2
- N#C[C@H]1[C@H](C(N)=O)CCC[C@H]1/C=N/c1cccnc1: 0.0

**C8H11FN4O5**

- CCOC(=O)[C@H](O)Cc1nnnn1[C@](O)(F)C=O: 0.4
- CCOC(=O)[C@H](O)Cc1nnnn1[C@@](O)(F)C=O: 0.0